Computed geometry and vibrations (isolated molecules, Å, at the energy minimum)

N#C[C@H]1[C@@H]2CC[C@H]2OC[C@H]1S, C8H11NOS

Vibrational wavenumbers, cm⁻¹: 94, 117, 133, 169, 237, 248, 290, 318, 375, 386, 416, 498, 543, 584, 607, 640, 729, 808, 842, 877, 906, 936, 956, 969, 1004, 1056, 1062, 1097, 1121, 1147, 1172, 1193, 1204, 1216, 1237, 1251, 1265, 1274, 1290, 1326, 1333, 1346, 1396, 1427, 1439, 1493, 1498, 1515, 2289, 2700, 2949, 2988, 3034, 3075, 3080, 3083, 3086, 3126, 3149, 3158
Zero-point energy: 112.6 kcal/mol
Entropy at 298.15 K (vibrations below 60 cm^-1 counted as 60): 409.5 J/(mol K)
Rotational constants (GHz): 1.279, 0.919, 0.637

22
N#C[C@H]1[C@@H]2CC[C@H]2OC[C@H]1S
H 0.021 -3.412 -0.405
H 0.027 1.799 -0.605
N -2.565 -2.506 0.635
C 0.656 1.167 0.041
H 0.427 -0.551 1.252
S 1.036 -2.549 -0.528
H -1.400 1.910 1.341
H 1.824 -0.586 -2.359
C 0.807 1.882 1.383
C 1.042 -0.119 -1.764
H 1.575 1.418 1.997
C 0.060 -1.206 -1.275
H 0.480 0.574 -2.403
O 1.689 0.617 -0.734
H -1.640 0.074 -0.886
C -1.890 -1.664 0.218
H -0.799 0.992 2.743
H 0.921 2.962 1.381
C -1.016 -0.619 -0.312
H -0.430 -1.605 -2.163
C -0.224 0.148 0.726
C -0.599 1.274 1.715

N#C[C@H]1[C@@H]2CC[C@H]2OC[C@@H]1S, C8H11NOS

Vibrational wavenumbers, cm⁻¹: 80, 111, 138, 207, 211, 224, 278, 327, 358, 376, 389, 450, 505, 552, 583, 649, 797, 814, 854, 865, 887, 920, 960, 992, 1036, 1060, 1078, 1112, 1112, 1145, 1171, 1194, 1197, 1216, 1236, 1239, 1263, 1266, 1296, 1326, 1338, 1369, 1395, 1426, 1440, 1493, 1502, 1515, 2288, 2701, 2960, 2988, 3048, 3060, 3080, 3082, 3086, 3128, 3150, 3159
Zero-point energy: 112.5 kcal/mol
Entropy at 298.15 K (vibrations below 60 cm^-1 counted as 60): 413.8 J/(mol K)
Rotational constants (GHz): 1.402, 0.804, 0.539

22
N#C[C@H]1[C@@H]2CC[C@H]2OC[C@@H]1S
H 1.114 3.247 -0.255
H 0.849 -0.517 2.253
C 0.596 1.475 -1.620
H 1.654 1.259 -1.757
C -0.196 -0.327 1.975
H -0.849 -3.644 0.526
C 0.133 -1.048 -0.482
H 1.199 -1.251 -0.358
H -1.671 -1.220 0.685
N -0.831 -2.614 -2.348
S -0.264 -2.973 1.525
H -0.824 -0.506 2.843
H 1.439 0.965 0.642
C -0.108 0.428 -0.728
C 0.372 2.476 -0.436
O -0.351 1.044 1.628
H 0.139 1.708 -2.576
H -1.184 0.600 -0.811
C -0.383 -1.926 -1.532
C -0.599 -1.317 0.859
C 0.388 1.231 0.452
H -0.624 2.910 -0.489